Computed deprotonation enthalpies of FCCOc1ncn[nH]1 (isolated molecules, 298.15 K, ±0.5 kcal/mol)

ion formed: atom, deprotonation enthalpy (kcal/mol)
FCCOc1ncn[n-]1: N, 341.2